Computed bond lengths and angles (isolated molecules, atoms numbered as in the SMILES, hydrogens last):

N[C@@H]1CCCC[C@H](NO)[C@H]1C(F)(F)F

| bond | length (Å) |
| --- | --- |
| N1-C2 | 1.474 |
| C2-C3 | 1.530 |
| C3-C4 | 1.528 |
| C4-C5 | 1.527 |
| C5-C6 | 1.539 |
| C6-C7 | 1.531 |
| C7-N8 | 1.469 |
| N8-O9 | 1.435 |
| C7-C10 | 1.538 |
| C10-C11 | 1.513 |
| C11-F12 | 1.340 |
| C11-F13 | 1.341 |
| C11-F14 | 1.342 |
| C10-C2 | 1.543 |

| angle | value (degrees) |
| --- | --- |
| N1-C2-C3 | 112.7 |
| N1-C2-C10 | 108.8 |
| C3-C2-C10 | 116.7 |
| C2-C3-C4 | 116.6 |
| C3-C4-C5 | 113.5 |
| C4-C5-C6 | 117.9 |
| C5-C6-C7 | 120.4 |
| C6-C7-N8 | 108.1 |
| C6-C7-C10 | 118.6 |
| N8-C7-C10 | 108.1 |
| C7-N8-O9 | 108.6 |
| C7-C10-C11 | 111.5 |
| C7-C10-C2 | 117.9 |
| C11-C10-C2 | 112.4 |

C/C=C\C(O)O

| bond | length (Å) |
| --- | --- |
| C1-C2 | 1.496 |
| C2=C3 | 1.334 |
| C3-C4 | 1.501 |
| C4-O5 | 1.406 |
| C4-O6 | 1.409 |

| angle | value (degrees) |
| --- | --- |
| C1-C2-C3 | 126.1 |
| C2-C3-C4 | 124.4 |
| C3-C4-O5 | 106.2 |
| C3-C4-O6 | 113.2 |
| O5-C4-O6 | 111.3 |

C=C(C)C=C=CCOc1ccccc1

| bond | length (Å) |
| --- | --- |
| C1=C2 | 1.340 |
| C2-C3 | 1.498 |
| C2-C4 | 1.468 |
| C4=C5 | 1.315 |
| C5=C6 | 1.308 |
| C6-C7 | 1.504 |
| C7-O8 | 1.421 |
| O8-C9 | 1.364 |
| C9:C10 | 1.396 |
| C10:C11 | 1.385 |
| C11:C12 | 1.394 |
| C12:C13 | 1.386 |
| C13:C14 | 1.395 |
| C14:C9 | 1.392 |

| angle | value (degrees) |
| --- | --- |
| C1-C2-C3 | 122.5 |
| C1-C2-C4 | 119.5 |
| C3-C2-C4 | 118.0 |
| C2-C4-C5 | 124.6 |
| C4-C5-C6 | 179.1 |
| C5-C6-C7 | 123.7 |
| C6-C7-O8 | 112.3 |
| C7-O8-C9 | 118.2 |
| O8-C9-C10 | 115.1 |
| O8-C9-C14 | 124.9 |
| C10-C9-C14 | 119.9 |
| C9-C10-C11 | 120.1 |
| C10-C11-C12 | 120.5 |
| C11-C12-C13 | 119.1 |

O/N=C/c1ccc(COC2COC2)c2nnsc12

| bond | length (Å) |
| --- | --- |
| O1-N2 | 1.390 |
| N2=C3 | 1.278 |
| C3-C4 | 1.454 |
| C4:C5 | 1.388 |
| C5:C6 | 1.403 |
| C6:C7 | 1.382 |
| C7-C8 | 1.506 |
| C8-O9 | 1.419 |
| O9-C10 | 1.404 |
| C10-C11 | 1.524 |
| C11-O12 | 1.444 |
| O12-C13 | 1.443 |
| C7:C14 | 1.407 |
| C14:N15 | 1.382 |
| N15:N16 | 1.274 |
| N16:S17 | 1.704 |
| S17:C18 | 1.705 |
| C18:C4 | 1.408 |
| C13-C10 | 1.539 |
| C18:C14 | 1.401 |

| angle | value (degrees) |
| --- | --- |
| O1-N2-C3 | 111.1 |
| N2-C3-C4 | 119.1 |
| C3-C4-C5 | 120.8 |
| C3-C4-C18 | 122.2 |
| C5-C4-C18 | 117.1 |
| C4-C5-C6 | 122.0 |
| C5-C6-C7 | 121.6 |
| C6-C7-C8 | 121.5 |
| C6-C7-C14 | 116.9 |
| C8-C7-C14 | 121.5 |
| C7-C8-O9 | 112.0 |
| C8-O9-C10 | 113.4 |
| O9-C10-C11 | 113.1 |
| O9-C10-C13 | 118.7 |